**Computed acidities (isolated molecules, 298.15 K, ±0.02 eV)**

C=CC(C=O)OC=N

ion formed	atom	deprotonation enthalpy (eV)
C=C[C-](C=O)OC=N	C	14.893

CC(O)=CS(C)=O

ion formed	atom	deprotonation enthalpy (eV)
CC([O-])=CS(C)=O	O	14.866
[CH2-]S(=O)C=C(C)O	C	15.895

C#CC(O)(O)CCN

ion formed	atom	deprotonation enthalpy (eV)
C#CC([O-])(O)CCN	O	15.362
[C-]#CC(O)(O)CCN	C	15.934